Geometry and vibrations (computed, isolated molecules, Å, at the energy minimum)

COC(=O)[C@H]1CCC[C@H](S(C)(=O)=O)N1, C8H15NO4S

29
COC(=O)[C@H]1CCC[C@H](S(C)(=O)=O)N1
C -0.538 1.498 0.910
C 0.099 0.833 -0.299
O 0.979 -2.407 1.742
H 2.565 -3.693 0.119
H -1.124 0.935 2.908
H -2.046 1.556 -2.124
O 0.683 1.119 -2.811
H -1.548 1.820 0.648
C 0.648 -1.984 0.665
H -1.360 2.943 -3.022
H -1.758 3.125 -1.291
H 1.161 0.623 -0.090
O 1.419 -2.051 -0.430
S 0.236 1.927 -1.710
H -0.219 -0.729 -1.535
H 0.394 0.230 2.384
H -2.382 -0.533 1.371
C 2.696 -2.672 -0.230
C -1.344 -0.771 1.604
N -0.654 -0.339 -0.707
H 3.182 -2.651 -1.197
H -1.332 -1.522 2.391
H 0.043 2.376 1.188
C -0.709 -1.349 0.347
O 0.998 3.070 -1.299
C -0.614 0.490 2.053
C -1.417 2.439 -2.060
H 3.271 -2.114 0.504
H -1.328 -2.169 -0.027

Vibrational wavenumbers, cm⁻¹: 31, 49, 64, 102, 144, 150, 176, 180, 203, 234, 261, 283, 315, 345, 361, 404, 432, 452, 501, 518, 542, 583, 592, 716, 805, 827, 840, 866, 879, 903, 935, 950, 974, 980, 1042, 1045, 1079, 1099, 1122, 1162, 1168, 1187, 1206, 1218, 1229, 1264, 1294, 1303, 1333, 1349, 1351, 1363, 1369, 1377, 1394, 1395, 1458, 1470, 1477, 1480, 1492, 1497, 1506, 1508, 1509, 1791, 2949, 3042, 3047, 3048, 3060, 3065, 3068, 3097, 3115, 3125, 3151, 3171, 3183, 3186, 3520
Zero-point energy: 151.5 kcal/mol
Entropy at 298.15 K (vibrations below 60 cm^-1 counted as 60): 501.0 J/(mol K)
Rotational constants (GHz): 0.985, 0.442, 0.360

COC(=O)[C@H]1CCC[C@@H](S(C)(=O)=O)N1, C8H15NO4S

29
COC(=O)[C@H]1CCC[C@@H](S(C)(=O)=O)N1
H 1.337 1.056 1.522
H -0.547 -2.043 -0.130
H -2.971 -0.518 -1.367
C 0.975 1.656 -1.027
O -3.032 -0.158 1.424
C 1.643 0.225 0.882
H 3.286 2.948 -2.842
H -2.912 -2.314 -1.340
O 0.220 2.575 -0.840
H 1.939 -1.112 2.549
C -3.266 -1.418 -0.838
O 2.094 1.738 -1.757
C 1.398 -1.095 1.603
H 2.701 0.353 0.650
C -0.092 -1.312 1.848
H 1.789 -1.918 0.998
O -2.812 -2.635 1.421
N -0.601 0.036 -0.207
H -4.344 -1.460 -0.703
H -0.478 -0.545 2.523
H 1.205 -0.456 -1.116
S -2.587 -1.367 0.789
H 2.448 3.768 -1.493
H 1.547 3.341 -2.957
H -0.284 -2.284 2.298
C 0.820 0.286 -0.413
C 2.355 3.041 -2.296
H -1.007 0.814 0.305
C -0.825 -1.202 0.514

Vibrational wavenumbers, cm⁻¹: 36, 48, 77, 104, 114, 146, 158, 177, 218, 235, 254, 276, 278, 309, 335, 368, 384, 461, 501, 515, 536, 565, 712, 760, 775, 781, 836, 874, 892, 910, 960, 967, 975, 977, 1008, 1048, 1078, 1124, 1149, 1169, 1175, 1179, 1186, 1204, 1219, 1247, 1278, 1304, 1328, 1343, 1348, 1368, 1373, 1383, 1385, 1402, 1456, 1468, 1477, 1484, 1494, 1497, 1503, 1504, 1508, 1802, 3026, 3031, 3034, 3049, 3056, 3065, 3069, 3091, 3095, 3113, 3152, 3170, 3184, 3186, 3483
Zero-point energy: 151.3 kcal/mol
Entropy at 298.15 K (vibrations below 60 cm^-1 counted as 60): 506.1 J/(mol K)
Rotational constants (GHz): 1.224, 0.335, 0.291

COC(=O)[C@H]1CCC[C@@H](SC)N1, C8H15NO2S

27
COC(=O)[C@H]1CCC[C@@H](SC)N1
H 0.920 1.400 2.229
H -3.661 -2.592 -0.334
H -0.133 -0.822 2.480
H 2.858 1.738 0.736
H -0.030 1.404 -3.175
H 2.157 0.216 2.615
C -3.299 -2.567 0.689
C 2.185 0.897 0.565
C 1.448 0.521 1.846
C 0.712 2.190 -3.070
H 0.254 3.079 -2.641
H 0.630 -0.594 -1.201
H 0.636 2.154 -0.224
H -2.739 -3.476 0.891
H -1.134 0.628 0.776
O -1.118 -2.211 -0.718
O -2.467 -1.417 0.893
C 0.445 -0.595 1.583
N 0.189 0.214 -0.773
H 2.791 0.052 0.223
C 1.179 1.252 -0.526
C -0.501 -0.196 0.440
C -1.382 -1.375 0.108
H 0.975 -1.505 1.288
H 1.128 2.438 -4.043
H -4.121 -2.458 1.386
S 2.080 1.626 -2.043

Vibrational wavenumbers, cm⁻¹: 35, 67, 84, 109, 117, 136, 151, 170, 230, 265, 276, 305, 323, 361, 387, 467, 492, 550, 713, 739, 763, 772, 834, 870, 880, 907, 950, 962, 982, 986, 1008, 1050, 1076, 1123, 1145, 1157, 1172, 1186, 1202, 1219, 1244, 1262, 1303, 1330, 1344, 1353, 1370, 1380, 1385, 1401, 1470, 1472, 1482, 1491, 1493, 1495, 1496, 1502, 1509, 1798, 3006, 3024, 3028, 3031, 3050, 3054, 3068, 3085, 3089, 3092, 3139, 3150, 3160, 3183, 3496
Zero-point energy: 145.0 kcal/mol
Entropy at 298.15 K (vibrations below 60 cm^-1 counted as 60): 481.0 J/(mol K)
Rotational constants (GHz): 1.393, 0.448, 0.366